Enthalpies of isomers, computed (gas phase, 298.15 K)

C12H15N (±0.2 kcal/mol)

{"isomer": "CC/C=C/C=N/c1ccc(C)cc1", "enthalpy_above_the_lowest_of_these_kcal_per_mol": 0.0}
{"isomer": "CC/C=C\\C=N\\c1ccc(C)cc1", "enthalpy_above_the_lowest_of_these_kcal_per_mol": 1.8}
{"isomer": "CC/C=C/C=N\\c1ccc(C)cc1", "enthalpy_above_the_lowest_of_these_kcal_per_mol": 2.5}
{"isomer": "CC/C=C\\C=N/c1ccc(C)cc1", "enthalpy_above_the_lowest_of_these_kcal_per_mol": 4.6}

C8H9NO2 (±0.5 kcal/mol)

{"isomer": "C=C(C)c1ccc(C(=O)O)[nH]1", "enthalpy_above_the_lowest_of_these_kcal_per_mol": 0.0}
{"isomer": "O=C(O)c1ccc(C2CC2)[nH]1", "enthalpy_above_the_lowest_of_these_kcal_per_mol": 11.0}

C7H11FN2O3 (±0.2 kcal/mol)

{"isomer": "NC(=O)CC(=O)N[C@]1(O)CC[C@@H]1F", "enthalpy_above_the_lowest_of_these_kcal_per_mol": 0.0}
{"isomer": "NC(=O)CC(=O)N[C@]1(O)CC[C@H]1F", "enthalpy_above_the_lowest_of_these_kcal_per_mol": 1.7}

C10H14S (±0.2 kcal/mol)

{"isomer": "C#C[C@H]1C[C@H](S)CC[C@H]1C=C", "enthalpy_above_the_lowest_of_these_kcal_per_mol": 0.0}
{"isomer": "C#C[C@H]1C[C@@H](S)CC[C@@H]1C=C", "enthalpy_above_the_lowest_of_these_kcal_per_mol": 0.2}
{"isomer": "C#C[C@H]1C[C@H](S)CC[C@@H]1C=C", "enthalpy_above_the_lowest_of_these_kcal_per_mol": 1.3}
{"isomer": "C#C[C@H]1C[C@@H](S)CC[C@H]1C=C", "enthalpy_above_the_lowest_of_these_kcal_per_mol": 1.6}

C5H10N2O (±0.4 kcal/mol)

{"isomer": "CC(=O)N/C=C(/C)N", "enthalpy_above_the_lowest_of_these_kcal_per_mol": 0.0}
{"isomer": "C#CC[C@](N)(O)CN", "enthalpy_above_the_lowest_of_these_kcal_per_mol": 40.8}

C10H15N (±0.5 kcal/mol)

{"isomer": "CCc1cccc(CCN)c1", "enthalpy_above_the_lowest_of_these_kcal_per_mol": 0.0}
{"isomer": "Cc1cccc(CCCN)c1", "enthalpy_above_the_lowest_of_these_kcal_per_mol": 0.3}